**Calculated reaction energies (gas phase, 298.15 K, ±0.6 kcal/mol)**

reaction: type; ΔH (kcal/mol); ΔG (kcal/mol)
propyne (C#CC) + CC(N)CBr → C#CCC(N)CBr + methane (C): reverse of the exchange of groups with methane; -2.2; -0.8
C#CCC(N)CCl + hydrogen bromide (Br) → C#CCC(N)CBr + hydrogen chloride (Cl): reverse of the exchange of bromine for chlorine; -2.3; -2.1
C#CCC(=C)N + hydrogen bromide (Br) → C#CCC(N)CBr: reverse of the loss of hydrogen bromide; -12.0; -1.2
C#CCC(C)N + bromomethane (CBr) → C#CCC(N)CBr + methane (C): reverse of the exchange of groups with methane; -4.2; -2.8
CC(C)C1CCCC(O)N1 → OC1CCCC(C2CC2)N1 + hydrogen ([H][H]): reverse of the opening of the three-membered ring with hydrogen; 35.7; 27.7
O=C1CCCC(C2CC2)N1 + hydrogen ([H][H]) → OC1CCCC(C2CC2)N1: reverse of the loss of hydrogen from the alcohol; -1.9; 7.3
OC1CC(Cl)CC(C2CC2)N1 + hydrogen chloride (Cl) → OC1CCCC(C2CC2)N1 + chlorine (ClCl): reverse of the chlorination of a saturated carbon; 31.4; 30.9
CCCC1CCCC(O)N1 → OC1CCCC(C2CC2)N1 + hydrogen ([H][H]): reverse of the opening of the three-membered ring with hydrogen; 34.5; 26.9